Molecules relaxed and distorted: calculated positions (Å); atoms in the order of the SMILES, hydrogens last

CC(=O)OCC(=O)NCCC(=O)O:

Relaxed:
24
positions
C -1.318 -2.898 2.126
C -2.127 -1.757 1.590
O -3.267 -1.502 1.870
O -1.397 -1.009 0.731
C -2.082 0.124 0.189
C -1.199 0.839 -0.811
O -1.585 1.883 -1.309
N -0.025 0.248 -1.109
C 0.919 0.885 -2.000
C 1.858 1.825 -1.265
C 2.718 1.091 -0.277
O 2.711 -0.102 -0.094
O 3.526 1.921 0.405
H -0.507 -2.507 2.736
H -0.877 -3.462 1.308
H -1.957 -3.537 2.727
H -2.997 -0.189 -0.310
H -2.350 0.819 0.982
H 0.274 -0.541 -0.562
H 1.485 0.109 -2.510
H 0.348 1.448 -2.734
H 1.293 2.592 -0.733
H 2.515 2.348 -1.961
H 4.040 1.371 1.009

286 meV higher:
24
positions
C -1.318 -2.898 2.126
C -2.127 -1.757 1.590
O -3.267 -1.502 1.870
O -1.397 -1.009 0.731
C -2.055 0.054 0.110
C -1.199 0.839 -0.811
O -1.585 1.883 -1.309
N -0.025 0.248 -1.109
C 0.919 0.885 -2.000
C 1.858 1.825 -1.265
C 2.718 1.091 -0.277
O 2.711 -0.102 -0.094
O 3.526 1.921 0.405
H -0.507 -2.507 2.736
H -0.877 -3.462 1.308
H -1.957 -3.537 2.727
H -2.997 -0.189 -0.310
H -2.350 0.819 0.982
H 0.274 -0.541 -0.562
H 1.485 0.109 -2.510
H 0.348 1.448 -2.734
H 1.293 2.592 -0.733
H 2.515 2.348 -1.961
H 4.040 1.371 1.009

Cc1ccc(CO[SiH2]C2CC2)cc1:

2017 meV higher:
29
positions
C 0.362 -0.096 3.845
C 0.543 0.437 2.333
C -0.196 1.461 1.891
C -0.061 1.818 0.577
C 0.996 1.267 -0.220
C 1.135 1.721 -1.693
O 1.174 0.684 -2.552
Si -0.082 -0.390 -2.964
C -0.589 -1.554 -1.712
C -1.557 -1.201 -0.566
C -1.989 -2.068 -1.695
C 1.728 0.198 0.324
C 1.518 -0.297 1.627
H -0.321 -0.925 3.969
H -0.209 0.748 4.429
H 1.331 -0.367 4.311
H -1.019 1.880 2.509
H -0.660 2.627 0.235
H 1.989 2.284 -1.827
H 0.315 2.383 -2.005
H -1.339 0.476 -3.122
H 0.203 -0.929 -4.111
H 0.141 -2.238 -1.351
H -1.317 -1.510 0.476
H -1.906 -0.180 -0.566
H -2.651 -1.708 -2.358
H -2.131 -3.187 -1.397
H 2.497 -0.276 -0.332
H 2.158 -0.993 1.992

Relaxed:
29
positions
C 0.347 -0.085 3.839
C 0.564 0.395 2.432
C -0.211 1.419 1.895
C -0.031 1.835 0.579
C 0.934 1.245 -0.227
C 1.131 1.689 -1.652
O 1.183 0.605 -2.566
Si -0.122 -0.322 -2.940
C -0.593 -1.551 -1.656
C -1.578 -1.169 -0.574
C -2.019 -2.078 -1.671
C 1.723 0.226 0.309
C 1.536 -0.192 1.619
H -0.317 -0.951 3.857
H -0.105 0.691 4.455
H 1.287 -0.384 4.301
H -0.970 1.890 2.507
H -0.652 2.627 0.177
H 2.077 2.221 -1.755
H 0.328 2.379 -1.931
H -1.307 0.553 -3.132
H 0.245 -0.987 -4.201
H 0.154 -2.276 -1.356
H -1.416 -1.589 0.408
H -1.956 -0.157 -0.572
H -2.700 -1.680 -2.412
H -2.161 -3.124 -1.445
H 2.473 -0.245 -0.310
H 2.157 -0.982 2.021

CC(=O)ON1CCN=N1:

Relaxed:
16
positions
C -2.875 0.132 0.956
C -1.398 -0.105 1.042
O -0.827 -0.810 1.820
O -0.774 0.583 0.037
N 0.634 0.480 0.128
C 1.164 -0.674 -0.598
C 2.503 -0.083 -0.996
N 2.201 1.367 -1.112
N 1.146 1.630 -0.518
H -3.340 -0.228 1.867
H -3.275 -0.416 0.105
H -3.084 1.187 0.806
H 0.535 -0.898 -1.464
H 1.226 -1.526 0.068
H 3.247 -0.196 -0.207
H 2.914 -0.444 -1.932

7940 meV higher:
16
positions
C -2.730 0.075 0.841
C -1.499 0.071 1.093
O -1.008 -0.907 1.790
O -0.779 0.488 0.083
N 0.555 0.506 0.293
C 1.003 -0.642 -0.587
C 2.585 -0.057 -0.834
N 2.179 1.346 -1.161
N 1.296 1.555 -0.633
H -3.528 -0.323 1.892
H -3.157 -0.463 0.030
H -3.131 1.184 0.964
H 0.486 -0.864 -1.579
H 1.216 -1.544 0.142
H 3.047 -0.383 -0.060
H 2.841 -0.396 -1.945